**Bond lengths and angles (calculated, isolated molecules, atoms numbered as in the SMILES, hydrogens last)**

CCOc1ccnnc1/N=N\c1nccc2cccc(C(C)=O)c12:

bond: length (Å)
C1-C2: 1.513
C2-O3: 1.431
O3-C4: 1.336
C4:C5: 1.376
C5:C6: 1.400
C6:N7: 1.323
N7:N8: 1.340
N8:C9: 1.316
C9-N10: 1.433
N10=N11: 1.242
N11-C12: 1.437
C12:N13: 1.309
N13:C14: 1.355
C14:C15: 1.368
C15:C16: 1.414
C16:C17: 1.415
C17:C18: 1.369
C18:C19: 1.410
C19:C20: 1.376
C20-C21: 1.508
C21-C22: 1.507
C21=O23: 1.211
C20:C24: 1.423
C9:C4: 1.409
C24:C12: 1.424
C24:C16: 1.418

angle: value (degrees)
C1-C2-O3: 111.4
C2-O3-C4: 117.9
O3-C4-C5: 128.1
O3-C4-C9: 116.4
C5-C4-C9: 115.5
C4-C5-C6: 117.0
C5-C6-N7: 124.9
C6-N7-N8: 118.0
N7-N8-C9: 120.0
N8-C9-N10: 115.9
N8-C9-C4: 124.6
N10-C9-C4: 119.0
C9-N10-N11: 120.0
N10-N11-C12: 120.5

FC(F)(F)Oc1ccon1:

bond: length (Å)
F1-C2: 1.322
C2-F3: 1.319
C2-F4: 1.322
C2-O5: 1.367
O5-C6: 1.358
C6:C7: 1.416
C7:C8: 1.351
C8:O9: 1.341
O9:N10: 1.390
N10:C6: 1.303

angle: value (degrees)
F1-C2-F3: 108.8
F1-C2-F4: 108.7
F1-C2-O5: 112.2
F3-C2-F4: 108.8
F3-C2-O5: 106.2
F4-C2-O5: 112.1
C2-O5-C6: 119.0
O5-C6-C7: 122.2
O5-C6-N10: 124.1
C7-C6-N10: 113.7
C6-C7-C8: 102.0
C7-C8-O9: 110.9
C8-O9-N10: 109.0
O9-N10-C6: 104.4